A relaxed molecule, computed positions (Å). Atoms in no particular order

atom x y z
H1 1.868 -2.430 -2.002
C2 -0.370 2.393 0.809
O3 -1.332 3.863 -0.712
H4 -1.020 -2.687 0.006
C5 -1.439 -2.080 0.806
H6 0.931 -0.854 -1.742
C7 0.217 1.257 1.209
H8 -2.233 -2.630 1.303
O9 0.544 0.241 0.379
C10 1.052 -0.918 1.023
H11 -1.045 2.273 -2.589
C12 -0.811 2.775 -0.545
H13 -1.080 0.866 -1.489
C14 1.453 -1.701 -1.323
C15 1.598 -1.848 -0.008
C16 -0.613 1.827 -1.700
H17 -1.838 -1.153 0.405
H18 -0.556 3.137 1.570
S19 -0.196 -1.736 2.064
H20 1.838 -0.636 1.729
H21 0.467 1.104 2.252
H22 0.450 1.639 -1.849
H23 2.118 -2.704 0.401

Bonds of each atom but hydrogen, with their lengths:
C2: C7 1.340, C12 1.474, H18 1.080
O3: C12 1.218
C5: H4 1.088, H8 1.086, H17 1.086, S19 1.802
C7: C2 1.340, O9 1.352, H21 1.083
O9: C7 1.352, C10 1.420
C10: O9 1.420, C15 1.492, S19 1.819, H20 1.094
C12: C2 1.474, O3 1.218, C16 1.507
C14: H1 1.079, H6 1.080, C15 1.331
C15: C10 1.492, C14 1.331, H23 1.082
C16: H11 1.084, C12 1.507, H13 1.089, H22 1.090
S19: C5 1.802, C10 1.819

Double bonds: C2=C7, O3=C12, C14=C15

C10 [C@@H]: H20, O9, S19 clockwise seen from C15
C7=C2 Z: O9 and C12 on the same side

SMILES: C=C[C@@H](O/C=C\C(C)=O)SC

Atoms in the order of the SMILES: C14, C15, C10, O9, C7, C2, C12, C16, O3, S19, C5